Computed geometry and vibrations of N[C@@H]1CC[C@@]2(Sc3cnon3)[C@H]1CC[C@@H](Br)N2CCl, C11H16BrClN4OS (gas phase, Å, at the energy minimum):

Harmonic vibrations (cm^-1): 18, 52, 55, 66, 73, 80, 100, 127, 142, 158, 172, 209, 218, 261, 269, 281, 288, 308, 356, 376, 401, 453, 475, 501, 520, 539, 574, 591, 620, 629, 674, 681, 747, 784, 809, 872, 874, 886, 889, 904, 906, 937, 945, 981, 1000, 1008, 1026, 1033, 1058, 1078, 1111, 1128, 1149, 1159, 1166, 1191, 1206, 1218, 1234, 1242, 1248, 1272, 1290, 1296, 1322, 1328, 1342, 1351, 1356, 1366, 1380, 1392, 1399, 1428, 1430, 1446, 1477, 1488, 1496, 1503, 1512, 1566, 1661, 2984, 3038, 3044, 3048, 3050, 3070, 3093, 3094, 3120, 3126, 3141, 3153, 3193, 3277, 3488, 3571
Zero-point energy: 727.6 kJ/mol
Entropy at 298.15 K (vibrations below 60 cm^-1 counted as 60): 593.5 J/(mol K)
Rotational constants (GHz): 0.372, 0.211, 0.159

35
N[C@@H]1CC[C@@]2(Sc3cnon3)[C@H]1CC[C@@H](Br)N2CCl
H -1.273 1.573 1.850
H 0.723 -0.672 -3.346
C -0.931 0.593 -1.030
H 0.567 -2.505 0.954
N 2.804 -1.162 1.107
H 1.934 0.216 -2.422
C -0.091 1.008 -2.232
C 3.018 0.408 2.655
H -2.997 1.495 1.494
H -2.106 -0.638 2.348
C -2.016 1.165 1.161
H 1.616 -1.578 -0.875
C -1.929 -0.337 1.321
H -1.096 -2.807 1.558
C 0.911 -0.157 -2.406
H -0.022 -1.887 -1.470
C 0.025 -0.227 -0.158
O 3.671 -1.538 2.104
H -1.149 2.585 -0.215
H -1.577 1.940 -3.287
H -0.371 1.394 -4.218
N -0.940 1.163 -3.413
Br -3.543 -1.193 0.408
N -0.724 -0.898 0.859
H -1.640 -0.154 -1.399
N 3.800 -0.553 3.041
Cl 0.264 -1.836 3.202
C 0.699 -1.108 -1.213
H -2.641 1.860 -0.799
C -0.285 -2.087 1.475
S 1.260 1.017 0.541
C -1.713 1.651 -0.267
H 0.457 1.926 -1.990
H 2.914 1.313 3.225
C 2.381 0.030 1.437